Relaxed molecules: calculated positions (Å); atoms in the order of the SMILES, hydrogens last

COC(=O)[C@@H]1CC[C@@H](N(C)C)C1

Positions:
C1 -3.10 0.66 -3.49
O2 -2.77 0.15 -2.20
C3 -1.45 0.04 -1.96
O4 -0.61 0.33 -2.78
C5 -1.20 -0.44 -0.56
C6 -1.45 0.71 0.45
C7 -0.45 0.45 1.56
C8 0.81 0.02 0.80
N9 1.80 -0.65 1.62
C10 2.24 0.20 2.71
C11 2.95 -1.03 0.81
C12 0.25 -0.89 -0.31
H13 -4.18 0.72 -3.52
H14 -2.66 1.63 -3.65
H15 -2.74 -0.02 -4.26
H16 -1.90 -1.24 -0.35
H17 -2.48 0.74 0.78
H18 -1.22 1.67 -0.02
H19 -0.29 1.31 2.20
H20 -0.77 -0.39 2.19
H21 1.25 0.92 0.34
H22 2.65 1.16 2.35
H23 3.02 -0.32 3.27
H24 1.42 0.40 3.39
H25 2.66 -1.72 0.02
H26 3.69 -1.53 1.44
H27 3.43 -0.15 0.34
H28 0.27 -1.92 0.05
H29 0.84 -0.83 -1.23

O=C(Cl)C(=O)c1ccccc1

Positions:
O1 1.58 0.40 2.89
C2 2.09 -0.06 1.92
Cl3 3.33 -1.31 1.99
C4 1.80 0.39 0.48
O5 2.69 0.92 -0.13
C6 0.43 0.19 -0.03
C7 -0.54 -0.49 0.71
C8 -1.81 -0.68 0.17
C9 -2.11 -0.19 -1.10
C10 -1.14 0.49 -1.84
C11 0.13 0.67 -1.31
H12 -0.32 -0.86 1.70
H13 -2.56 -1.20 0.74
H14 -3.09 -0.34 -1.51
H15 -1.37 0.86 -2.82
H16 0.90 1.19 -1.86

OOC/C=C/Cc1ccccc1

Positions:
O1 1.05 -1.85 -3.36
O2 2.08 -0.92 -2.98
C3 2.41 -1.20 -1.62
C4 1.32 -0.81 -0.68
C5 0.68 -1.68 0.09
C6 -0.43 -1.36 1.06
C7 -0.85 0.08 1.06
C8 -1.86 0.53 0.22
C9 -2.22 1.87 0.19
C10 -1.57 2.79 1.01
C11 -0.56 2.35 1.86
C12 -0.20 1.00 1.88
H13 0.25 -1.35 -3.14
H14 3.31 -0.61 -1.46
H15 2.66 -2.26 -1.52
H16 1.05 0.25 -0.66
H17 0.96 -2.73 0.03
H18 -1.29 -1.99 0.82
H19 -0.11 -1.66 2.06
H20 -2.37 -0.18 -0.42
H21 -3.01 2.21 -0.47
H22 -1.85 3.83 0.99
H23 -0.04 3.05 2.50
H24 0.59 0.66 2.54